Conformers, calculated (isolated molecules, atoms numbered as in the SMILES, hydrogens last, ±0.4 kJ/mol):

NC(=O)[C@H]1CC[C@H](C(F)(F)F)[C@H](NS(=O)(=O)c2ccccc2)C1

conformer: shape | ΔE (kJ/mol)
- 1: H24-N1-C2-O3 -2°; N1-C2-C4-C5 160°; C6-C7-C8-F9 -57°; C7-C12-N13-S14 -179°; C12-N13-S14-O15 -165°; C2 on C4 equatorial; C8 on C7 equatorial; N13 on C12 axial | 0.0
- 2: H24-N1-C2-O3 -8°; N1-C2-C4-C5 151°; C6-C7-C8-F9 64°; C7-C12-N13-S14 152°; C12-N13-S14-O15 -176°; C2 on C4 equatorial; C8 on C7 equatorial; N13 on C12 axial | 4.6
- 3: H24-N1-C2-O3 -172°; N1-C2-C4-C5 147°; C6-C7-C8-F9 64°; C7-C12-N13-S14 150°; C12-N13-S14-O15 50°; C2 on C4 equatorial; C8 on C7 equatorial; N13 on C12 axial | 4.8
- 4: H24-N1-C2-O3 -172°; N1-C2-C4-C5 148°; C6-C7-C8-F9 -63°; C7-C12-N13-S14 104°; C12-N13-S14-O15 55°; C2 on C4 axial; C8 on C7 axial; N13 on C12 equatorial | 17.2

NC(=O)[C@H]1CC[C@H](C(F)(F)F)[C@@H](NS(=O)(=O)c2ccccc2)C1

- 1: H24-N1-C2-O3 -6°; N1-C2-C4-C5 142°; C6-C7-C8-F9 -62°; C7-C12-N13-S14 -94°; C12-N13-S14-O15 -175°; C2 on C4 axial; C8 on C7 axial; N13 on C12 axial; hydrogen bond N13-H···O3 1.99 Å | 0.0
- 2: H24-N1-C2-O3 -169°; N1-C2-C4-C5 163°; C6-C7-C8-F9 51°; C7-C12-N13-S14 -144°; C12-N13-S14-O15 -47°; C2 on C4 equatorial; C8 on C7 equatorial; N13 on C12 equatorial | 0.9
- 3: H24-N1-C2-O3 -172°; N1-C2-C4-C5 152°; C6-C7-C8-F9 60°; C7-C12-N13-S14 -149°; C12-N13-S14-O15 -161°; C2 on C4 axial; C8 on C7 axial; N13 on C12 axial; hydrogen bond N13-H···O3 2.02 Å | 3.2
- 4: H24-N1-C2-O3 -8°; N1-C2-C4-C5 137°; C6-C7-C8-F9 164°; C7-C12-N13-S14 -148°; C12-N13-S14-O15 -159°; C2 on C4 equatorial; C8 on C7 equatorial; N13 on C12 equatorial | 4.2
- 5: H24-N1-C2-O3 -3°; N1-C2-C4-C5 139°; C6-C7-C8-F9 -69°; C7-C12-N13-S14 -170°; C12-N13-S14-O15 151°; C2 on C4 equatorial; C8 on C7 equatorial; N13 on C12 equatorial | 7.4

NC(=O)[C@H]1CC[C@@H](C(F)(F)F)[C@H](NS(=O)(=O)c2ccccc2)C1

- 1: H24-N1-C2-O3 -172°; N1-C2-C4-C5 108°; C6-C7-C8-F9 -170°; C7-C12-N13-S14 145°; C12-N13-S14-O15 51°; C2 on C4 axial; C8 on C7 equatorial; N13 on C12 equatorial | 0.0
- 2: H24-N1-C2-O3 -180°; N1-C2-C4-C5 161°; C6-C7-C8-F9 -59°; C7-C12-N13-S14 -179°; C12-N13-S14-O15 66°; C2 on C4 equatorial; C8 on C7 axial; N13 on C12 axial | 3.0
- 3: H24-N1-C2-O3 -6°; N1-C2-C4-C5 161°; C6-C7-C8-F9 179°; C7-C12-N13-S14 -175°; C12-N13-S14-O15 -162°; hydrogen bond N1-H···O16 2.23 Å | 8.7
- 4: H24-N1-C2-O3 -4°; N1-C2-C4-C5 63°; C6-C7-C8-F9 -52°; C7-C12-N13-S14 134°; C12-N13-S14-O15 -50°; C2 on C4 axial; C8 on C7 equatorial; N13 on C12 equatorial | 9.7
- 5: H24-N1-C2-O3 -8°; N1-C2-C4-C5 60°; C6-C7-C8-F9 -173°; C7-C12-N13-S14 -68°; C12-N13-S14-O15 23°; C2 on C4 axial; C8 on C7 equatorial; N13 on C12 equatorial | 10.0

NC(=O)[C@H]1CC[C@@H](C(F)(F)F)[C@@H](NS(=O)(=O)c2ccccc2)C1

- 1: H24-N1-C2-O3 -14°; N1-C2-C4-C5 175°; C6-C7-C8-F9 -69°; C7-C12-N13-S14 -158°; C12-N13-S14-O15 -161°; C2 on C4 axial; C8 on C7 equatorial; N13 on C12 axial | 0.0
- 2: H24-N1-C2-O3 -180°; N1-C2-C4-C5 114°; C6-C7-C8-F9 -69°; C7-C12-N13-S14 -145°; C12-N13-S14-O15 46°; C2 on C4 axial; C8 on C7 equatorial; N13 on C12 axial; hydrogen bond N13-H···O3 1.87 Å | 4.5
- 3: H24-N1-C2-O3 -10°; N1-C2-C4-C5 -180°; C6-C7-C8-F9 55°; C7-C12-N13-S14 -156°; C12-N13-S14-O15 -61°; C2 on C4 axial; C8 on C7 equatorial; N13 on C12 axial; hydrogen bond N1-H···O15 2.24 Å | 10.9
- 4: H24-N1-C2-O3 -175°; N1-C2-C4-C5 134°; C6-C7-C8-F9 -54°; C7-C12-N13-S14 -96°; C12-N13-S14-O15 -51°; C2 on C4 equatorial; C8 on C7 axial; N13 on C12 equatorial | 13.6
- 5: H24-N1-C2-O3 -178°; N1-C2-C4-C5 104°; C6-C7-C8-F9 -170°; C7-C12-N13-S14 -80°; C12-N13-S14-O15 163°; C2 on C4 equatorial; C8 on C7 axial; N13 on C12 equatorial | 18.9